# Conformers (calculated, gas phase, atoms numbered as in the SMILES, hydrogens last, machine-learned potential, ±0.1 kcal/mol)

## O=C(Nc1cccc(O)n1)N[C@H]1C[C@H]2OCCC[C@H]21

conformer: shape | relative energy (kcal/mol)
1: O1-C2-N3-C4 163°; C2-N3-C4-C5 -174°; C7-C8-O9-H24 177°; O1-C2-N11-C12 -18°; C2-N11-C12-C13 175°; hydrogen bond O9-H···O15 2.21 Å; hydrogen bond N11-H···N10 1.82 Å | 0.00
2: O1-C2-N3-C4 -179°; C2-N3-C4-C5 179°; C7-C8-O9-H24 179°; O1-C2-N11-C12 3°; C2-N11-C12-C13 97°; hydrogen bond N11-H···N10 1.91 Å | 1.58
3: O1-C2-N3-C4 173°; C2-N3-C4-C5 -176°; C7-C8-O9-H24 -180°; O1-C2-N11-C12 -8°; C2-N11-C12-C13 170°; hydrogen bond N11-H···N10 1.95 Å | 2.54
4: O1-C2-N3-C4 179°; C2-N3-C4-C5 178°; C7-C8-O9-H24 179°; O1-C2-N11-C12 0°; C2-N11-C12-C13 111°; hydrogen bond N11-H···N10 1.92 Å | 2.69

## O=C(Nc1cccc(O)n1)N[C@H]1C[C@H]2OCCC[C@@H]21

1: O1-C2-N3-C4 -177°; C2-N3-C4-C5 177°; C7-C8-O9-H24 180°; O1-C2-N11-C12 0°; C2-N11-C12-C13 -175°; C13 on C14 equatorial; C12 on C19 equatorial; hydrogen bond N11-H···N10 1.97 Å | 0.00
2: O1-C2-N3-C4 1°; C2-N3-C4-C5 1°; C7-C8-O9-H24 180°; O1-C2-N11-C12 -10°; C2-N11-C12-C13 157°; C13 on C14 equatorial; C12 on C19 equatorial | 1.77
3: O1-C2-N3-C4 2°; C2-N3-C4-C5 -2°; C7-C8-O9-H24 -180°; O1-C2-N11-C12 2°; C2-N11-C12-C13 122°; C13 on C14 equatorial; C12 on C19 equatorial | 1.92
4: O1-C2-N3-C4 2°; C2-N3-C4-C5 -6°; C7-C8-O9-H24 180°; O1-C2-N11-C12 2°; C2-N11-C12-C13 -55°; C13 on C14 equatorial; C12 on C19 equatorial | 3.30
5: O1-C2-N3-C4 177°; C2-N3-C4-C5 -178°; C7-C8-O9-H24 0°; O1-C2-N11-C12 -2°; C2-N11-C12-C13 -53°; C13 on C14 equatorial; C12 on C19 equatorial; hydrogen bond N11-H···N10 1.91 Å | 3.47